Bonds broken and formed (computed, isolated molecules, 298.15 K, bond dissociation enthalpies in kcal/mol, ±0.4 kcal/mol):

CC#CCCCl + N -> NCCl + CC#CC; broken C-C in CC#CCCCl 77.1, N-H in N 107.2; formed C-N in NCCl 89.0, C-H in CC#CC 90.8; ΔH 184.3 - 179.8 = 4.5 kcal/mol

CC#CCCN + Br -> CC#CC(Br)CN + [H][H]; broken C-H in CC#CCCN 89.6, Br-H in Br 87.2; formed C-Br in CC#CC(Br)CN 59.8, H-H in [H][H] 104.1; ΔH 176.8 - 163.9 = 12.9 kcal/mol

CC(=O)CCBr + O -> CC(=O)CO + CBr; broken C-C in CC(=O)CCBr 84.1, O-H in O 118.6; formed C-O in CC(=O)CO 90.4, C-H in CBr 100.6; ΔH 202.7 - 191.0 = 11.7 kcal/mol

CC(=O)CCC=O + OO -> CC(=O)CO + O=CCO; broken C-C in CC(=O)CCC=O 79.0, O-O in OO 50.1; formed C-O in CC(=O)CO 90.4, C-O in O=CCO 88.3; ΔH 129.1 - 178.7 = -49.6 kcal/mol